Computed positions (Å), molecules relaxed and distorted. Atoms in the order of the SMILES, hydrogens last

**CS(=O)(=O)C/C=C/B(O)O**

Relaxed:
19
positions
C 1.076 1.207 1.927
S -0.281 0.194 2.425
O -1.484 0.965 2.292
O 0.051 -0.413 3.681
C -0.323 -1.100 1.199
C -0.628 -0.587 -0.169
C 0.213 -0.681 -1.206
B -0.144 -0.141 -2.621
O -1.362 0.452 -2.798
O 0.790 -0.295 -3.606
H 0.886 1.599 0.932
H 1.990 0.621 1.959
H 1.119 2.013 2.654
H -1.110 -1.756 1.576
H 0.631 -1.624 1.249
H -1.593 -0.108 -0.294
H 1.174 -1.164 -1.053
H -1.541 0.777 -3.680
H 0.539 0.041 -4.467

0.964 eV higher:
19
positions
C 1.159 1.221 1.957
S -0.292 0.186 2.411
O -1.473 0.930 2.261
O 0.106 -0.427 3.726
C -0.322 -1.049 1.191
C -0.621 -0.623 -0.151
C 0.199 -0.711 -1.234
B -0.082 -0.132 -2.595
O -1.388 0.439 -2.813
O 0.831 -0.326 -3.580
H 0.832 1.548 0.948
H 1.970 0.643 1.918
H 1.121 2.069 2.656
H -1.124 -1.766 1.617
H 0.600 -1.621 1.218
H -1.631 -0.114 -0.288
H 1.112 -1.168 -1.073
H -1.594 0.718 -3.701
H 0.494 0.048 -4.421

**NC[C@@H]1C(=O)NC(=O)[C@@H]1C1CCC1**

Relaxed:
27
positions
N -0.922 0.631 -2.212
C -0.522 -0.741 -1.899
C -1.017 -1.139 -0.507
C -2.520 -0.902 -0.466
O -3.363 -1.463 -1.125
N -2.754 0.139 0.405
C -1.605 0.660 0.990
O -1.573 1.658 1.663
C -0.471 -0.294 0.661
C 0.866 0.391 0.482
C 2.130 -0.496 0.384
C 2.878 0.559 1.226
C 1.505 1.071 1.713
H -1.886 0.653 -2.521
H -0.369 0.993 -2.976
H 0.564 -0.795 -1.913
H -0.903 -1.477 -2.613
H -0.828 -2.203 -0.367
H -3.661 0.562 0.517
H -0.395 -0.944 1.540
H 0.819 1.092 -0.351
H 2.521 -0.735 -0.604
H 1.995 -1.423 0.944
H 3.583 0.202 1.973
H 3.373 1.293 0.592
H 1.200 0.569 2.632
H 1.355 2.140 1.832

1.104 eV higher:
27
positions
N -0.922 0.631 -2.212
C -0.522 -0.741 -1.899
C -1.055 -0.926 -0.535
C -2.520 -0.902 -0.466
O -3.363 -1.463 -1.125
N -2.754 0.139 0.405
C -1.605 0.660 0.990
O -1.573 1.658 1.663
C -0.471 -0.294 0.661
C 0.866 0.391 0.482
C 2.130 -0.496 0.384
C 2.878 0.559 1.226
C 1.505 1.071 1.713
H -1.886 0.653 -2.521
H -0.369 0.993 -2.976
H 0.564 -0.795 -1.913
H -0.903 -1.477 -2.613
H -0.828 -2.203 -0.367
H -3.661 0.562 0.517
H -0.395 -0.944 1.540
H 0.819 1.092 -0.351
H 2.521 -0.735 -0.604
H 1.995 -1.423 0.944
H 3.583 0.202 1.973
H 3.373 1.293 0.592
H 1.200 0.569 2.632
H 1.355 2.140 1.832

**COCCC[C@@H](F)Cl**

4.609 eV higher:
18
positions
C 0.399 0.311 3.069
O 0.340 -0.128 1.621
C -0.826 0.244 1.058
C -0.665 -0.254 -0.511
C 0.316 0.124 -1.340
C 0.445 -0.304 -2.653
F -0.722 -0.234 -3.322
Cl 1.872 0.241 -3.527
H 1.342 -0.131 3.274
H 0.354 1.189 2.979
H -0.514 -0.054 3.478
H -0.840 1.306 0.902
H -1.628 -0.087 1.421
H -0.689 -1.417 -0.466
H -1.700 -0.180 -1.015
H 0.349 1.231 -1.310
H 1.383 -0.151 -0.720
H 0.487 -1.519 -2.560

Relaxed:
18
positions
C 0.393 0.246 2.919
O 0.362 -0.240 1.598
C -0.795 0.188 0.914
C -0.761 -0.365 -0.492
C 0.441 0.153 -1.272
C 0.485 -0.419 -2.662
F -0.641 -0.064 -3.355
Cl 1.895 0.185 -3.560
H 1.298 -0.132 3.385
H 0.409 1.341 2.936
H -0.477 -0.099 3.486
H -0.828 1.286 0.891
H -1.691 -0.160 1.441
H -0.730 -1.455 -0.438
H -1.684 -0.088 -1.001
H 0.409 1.241 -1.352
H 1.364 -0.116 -0.760
H 0.553 -1.504 -2.677